**Reaction thermochemistry, calculated (gas phase, 298.15 K, machine-learned potential, ±0.8 kcal/mol)**

reaction	type	reaction enthalpy (kcal/mol)	Gibbs energy of reaction (kcal/mol)
CS(=O)N1CC1c1ccco1 + chlorine (ClCl) ⇌ CS(=O)N1CC1c1ccc(Cl)o1 + hydrogen chloride (Cl)	chlorination of the aromatic ring	-26.1	-25.5
CS(=O)N1CC1c1ccco1 + nitric acid (O[N+](=O)[O-]) ⇌ CS(=O)N1CC1c1occc1[N+](=O)[O-] + water (O)	nitration of the aromatic ring with nitric acid	-27.8	-25.8
CS(=O)N1CC1c1cccs1 + nitric acid (O[N+](=O)[O-]) ⇌ CS(=O)N1CC1c1ccc([N+](=O)[O-])s1 + water (O)	nitration of the aromatic ring with nitric acid	-25.9	-24.4
CS(=O)N1CC1c1cccs1 + chlorine (ClCl) ⇌ CS(=O)N1CC1c1sccc1Cl + hydrogen chloride (Cl)	chlorination of the aromatic ring	-28.4	-27.8